Conformers of C=C(C#CC)CO/C=C\C(C)C (computed, isolated molecules, atoms numbered as in the SMILES, hydrogens last, ±0.004 eV)

conformer	shape	ΔE (eV)
1	C1-C2-C6-O7 -2°; C2-C6-O7-C8 -79°; C6-O7-C8-C9 174°; C8-C9-C10-C11 116°	0.000
2	C1-C2-C6-O7 -129°; C2-C6-O7-C8 66°; C6-O7-C8-C9 -141°; C8-C9-C10-C11 -117°	0.015
3	C1-C2-C6-O7 124°; C2-C6-O7-C8 94°; C6-O7-C8-C9 -156°; C8-C9-C10-C11 115°	0.051
4	C1-C2-C6-O7 125°; C2-C6-O7-C8 95°; C6-O7-C8-C9 -156°; C8-C9-C10-C11 112°	0.052
5	C1-C2-C6-O7 -121°; C2-C6-O7-C8 -176°; C6-O7-C8-C9 164°; C8-C9-C10-C11 121°	0.083